## Calculated vibrations of C[C@@H]1CC[C@@H](C[C@@](N)(C#N)Cc2ccnc3cnncc23)C[C@H]1C, C19H25N5 (gas phase, harmonic)

Vibrational wavenumbers, cm⁻¹: 22, 27, 42, 51, 67, 97, 113, 130, 152, 162, 170, 176, 195, 211, 213, 246, 251, 264, 293, 325, 339, 344, 363, 396, 406, 425, 434, 445, 450, 455, 462, 504, 519, 532, 564, 580, 590, 631, 664, 714, 729, 765, 771, 826, 828, 841, 842, 872, 875, 895, 901, 913, 923, 925, 936, 954, 964, 964, 984, 996, 999, 1002, 1041, 1053, 1071, 1082, 1088, 1094, 1120, 1137, 1150, 1167, 1184, 1208, 1212, 1215, 1228, 1266, 1272, 1278, 1288, 1299, 1303, 1315, 1324, 1332, 1342, 1344, 1356, 1363, 1365, 1384, 1389, 1396, 1399, 1405, 1411, 1412, 1420, 1456, 1465, 1472, 1482, 1485, 1490, 1496, 1498, 1502, 1505, 1507, 1520, 1601, 1632, 1642, 1664, 2269, 2980, 2988, 2996, 3003, 3007, 3019, 3027, 3029, 3030, 3052, 3065, 3068, 3074, 3078, 3099, 3100, 3117, 3123, 3128, 3175, 3188, 3193, 3200, 3500, 3586
Zero-point energy: 263.0 kcal/mol
Entropy at 298.15 K (vibrations below 60 cm^-1 counted as 60): 643.8 J/(mol K)
Rotational constants (GHz): 0.589, 0.098, 0.091